# Enthalpies of homolysis (computed, gas phase, 298.15 K, from a machine-learned potential, ±2 kJ/mol)

## C#CCC(C)CC#N

{"bond": "C-C", "radicals_formed": "C#C[CH2] + C[CH]CC#N", "enthalpy_of_homolysis_kj_per_mol": 332.7}
{"bond": "C-C", "radicals_formed": "C#CC[CH]C + [CH2]C#N", "enthalpy_of_homolysis_kj_per_mol": 351.2}
{"bond": "C-H", "radicals_formed": "C#C[CH]C(C)CC#N + hydrogen atom, [H]", "enthalpy_of_homolysis_kj_per_mol": 378.6}
{"bond": "C-C", "radicals_formed": "C#CC[CH]CC#N + methyl radical, [CH3]", "enthalpy_of_homolysis_kj_per_mol": 385.1}
{"bond": "C-H", "radicals_formed": "C#CCC(C)[CH]C#N + hydrogen atom, [H]", "enthalpy_of_homolysis_kj_per_mol": 394.2}
{"bond": "C-H", "radicals_formed": "C#CC[C](C)CC#N + hydrogen atom, [H]", "enthalpy_of_homolysis_kj_per_mol": 415.7}
{"bond": "C-H", "radicals_formed": "C#CCC([CH2])CC#N + hydrogen atom, [H]", "enthalpy_of_homolysis_kj_per_mol": 429.1}
{"bond": "C-C", "radicals_formed": "C#CCC([CH2])C + [C]#N", "enthalpy_of_homolysis_kj_per_mol": 511.1}
{"bond": "C-C", "radicals_formed": "[C]#C + [CH2]C(C)CC#N", "enthalpy_of_homolysis_kj_per_mol": 527.9}
{"bond": "C-H", "radicals_formed": "[C]#CCC(C)CC#N + hydrogen atom, [H]", "enthalpy_of_homolysis_kj_per_mol": 557.9}

## C#CCC(C)CC(=O)O

{"bond": "C-C", "radicals_formed": "C#C[CH2] + C[CH]CC(=O)O", "enthalpy_of_homolysis_kj_per_mol": 328.2}
{"bond": "C-C", "radicals_formed": "C#CC[CH]C + [CH2]C(=O)O", "enthalpy_of_homolysis_kj_per_mol": 361.9}
{"bond": "C-H", "radicals_formed": "C#C[CH]C(C)CC(=O)O + hydrogen atom, [H]", "enthalpy_of_homolysis_kj_per_mol": 376.8}
{"bond": "C-C", "radicals_formed": "C#CC[CH]CC(=O)O + methyl radical, [CH3]", "enthalpy_of_homolysis_kj_per_mol": 379.4}
{"bond": "C-C", "radicals_formed": "C#CCC([CH2])C + O=[C]O", "enthalpy_of_homolysis_kj_per_mol": 392.9}
{"bond": "C-H", "radicals_formed": "C#CCC(C)[CH]C(=O)O + hydrogen atom, [H]", "enthalpy_of_homolysis_kj_per_mol": 397.8}
{"bond": "C-H", "radicals_formed": "C#CC[C](C)CC(=O)O + hydrogen atom, [H]", "enthalpy_of_homolysis_kj_per_mol": 410.7}
{"bond": "C-H", "radicals_formed": "C#CCC([CH2])CC(=O)O + hydrogen atom, [H]", "enthalpy_of_homolysis_kj_per_mol": 428.2}
{"bond": "C-O", "radicals_formed": "C#CCC(C)C[C]=O + hydroxyl radical, [OH]", "enthalpy_of_homolysis_kj_per_mol": 458.7}
{"bond": "O-H", "radicals_formed": "C#CCC(C)CC([O])=O + hydrogen atom, [H]", "enthalpy_of_homolysis_kj_per_mol": 460.0}
{"bond": "C-C", "radicals_formed": "[C]#C + [CH2]C(C)CC(=O)O", "enthalpy_of_homolysis_kj_per_mol": 529.0}
{"bond": "C-H", "radicals_formed": "[C]#CCC(C)CC(=O)O + hydrogen atom, [H]", "enthalpy_of_homolysis_kj_per_mol": 556.7}

## C#CCC(C)CC(C)=O

{"bond": "C-C", "radicals_formed": "C#C[CH2] + C[CH]CC(C)=O", "enthalpy_of_homolysis_kj_per_mol": 329.1}
{"bond": "C-C", "radicals_formed": "C#CC[CH]C + [CH2]C(C)=O", "enthalpy_of_homolysis_kj_per_mol": 354.3}
{"bond": "C-C", "radicals_formed": "C#CCC([CH2])C + acetyl radical, C[C]=O", "enthalpy_of_homolysis_kj_per_mol": 354.7}
{"bond": "C-C", "radicals_formed": "C#CCC(C)C[C]=O + methyl radical, [CH3]", "enthalpy_of_homolysis_kj_per_mol": 355.3}
{"bond": "C-H", "radicals_formed": "C#C[CH]C(C)CC(C)=O + hydrogen atom, [H]", "enthalpy_of_homolysis_kj_per_mol": 377.1}
{"bond": "C-C", "radicals_formed": "C#CC[CH]CC(C)=O + methyl radical, [CH3]", "enthalpy_of_homolysis_kj_per_mol": 377.6}
{"bond": "C-H", "radicals_formed": "C#CCC(C)[CH]C(C)=O + hydrogen atom, [H]", "enthalpy_of_homolysis_kj_per_mol": 389.3}
{"bond": "C-H", "radicals_formed": "C#CCC(C)CC([CH2])=O + hydrogen atom, [H]", "enthalpy_of_homolysis_kj_per_mol": 405.5}
{"bond": "C-H", "radicals_formed": "C#CC[C](C)CC(C)=O + hydrogen atom, [H]", "enthalpy_of_homolysis_kj_per_mol": 409.0}
{"bond": "C-H", "radicals_formed": "C#CCC([CH2])CC(C)=O + hydrogen atom, [H]", "enthalpy_of_homolysis_kj_per_mol": 428.8}
{"bond": "C-C", "radicals_formed": "[C]#C + [CH2]C(C)CC(C)=O", "enthalpy_of_homolysis_kj_per_mol": 529.3}
{"bond": "C-H", "radicals_formed": "[C]#CCC(C)CC(C)=O + hydrogen atom, [H]", "enthalpy_of_homolysis_kj_per_mol": 555.8}

## C#CCC(C)CC(C)C

{"bond": "C-C", "radicals_formed": "C#C[CH2] + C[CH]CC(C)C", "enthalpy_of_homolysis_kj_per_mol": 322.6}
{"bond": "C-C", "radicals_formed": "C#CCC([CH2])C + isopropyl radical, C[CH]C", "enthalpy_of_homolysis_kj_per_mol": 365.4}
{"bond": "C-C", "radicals_formed": "C#CCC(C)C[CH]C + methyl radical, [CH3]", "enthalpy_of_homolysis_kj_per_mol": 366.9}
{"bond": "C-C", "radicals_formed": "C#CC[CH]C + [CH2]C(C)C", "enthalpy_of_homolysis_kj_per_mol": 370.6}
{"bond": "C-H", "radicals_formed": "C#C[CH]C(C)CC(C)C + hydrogen atom, [H]", "enthalpy_of_homolysis_kj_per_mol": 371.7}
{"bond": "C-C", "radicals_formed": "C#CC[CH]CC(C)C + methyl radical, [CH3]", "enthalpy_of_homolysis_kj_per_mol": 374.0}
{"bond": "C-H", "radicals_formed": "C#CCC(C)C[C](C)C + hydrogen atom, [H]", "enthalpy_of_homolysis_kj_per_mol": 402.0}
{"bond": "C-H", "radicals_formed": "C#CC[C](C)CC(C)C + hydrogen atom, [H]", "enthalpy_of_homolysis_kj_per_mol": 406.9}
{"bond": "C-H", "radicals_formed": "C#CCC(C)[CH]C(C)C + hydrogen atom, [H]", "enthalpy_of_homolysis_kj_per_mol": 416.1}
{"bond": "C-H", "radicals_formed": "C#CCC(C)CC([CH2])C + hydrogen atom, [H]", "enthalpy_of_homolysis_kj_per_mol": 424.8}
{"bond": "C-H", "radicals_formed": "C#CCC([CH2])CC(C)C + hydrogen atom, [H]", "enthalpy_of_homolysis_kj_per_mol": 426.9}
{"bond": "C-C", "radicals_formed": "[C]#C + [CH2]C(C)CC(C)C", "enthalpy_of_homolysis_kj_per_mol": 526.7}
{"bond": "C-H", "radicals_formed": "[C]#CCC(C)CC(C)C + hydrogen atom, [H]", "enthalpy_of_homolysis_kj_per_mol": 555.6}

## C#CCC(C)CC1CC1

{"bond": "C-C", "radicals_formed": "C#C[CH2] + C[CH]CC1CC1", "enthalpy_of_homolysis_kj_per_mol": 327.4}
{"bond": "C-C", "radicals_formed": "C#CC[CH]C + [CH2]C1CC1", "enthalpy_of_homolysis_kj_per_mol": 363.0}
{"bond": "C-H", "radicals_formed": "C#C[CH]C(C)CC1CC1 + hydrogen atom, [H]", "enthalpy_of_homolysis_kj_per_mol": 376.8}
{"bond": "C-C", "radicals_formed": "C#CC[CH]CC1CC1 + methyl radical, [CH3]", "enthalpy_of_homolysis_kj_per_mol": 377.1}
{"bond": "C-H", "radicals_formed": "C#CCC(C)[CH]C1CC1 + hydrogen atom, [H]", "enthalpy_of_homolysis_kj_per_mol": 408.3}
{"bond": "C-H", "radicals_formed": "C#CC[C](C)CC1CC1 + hydrogen atom, [H]", "enthalpy_of_homolysis_kj_per_mol": 410.4}
{"bond": "C-C", "radicals_formed": "C#CCC([CH2])C + [CH]1CC1", "enthalpy_of_homolysis_kj_per_mol": 414.5}
{"bond": "C-H", "radicals_formed": "C#CCC([CH2])CC1CC1 + hydrogen atom, [H]", "enthalpy_of_homolysis_kj_per_mol": 427.4}
{"bond": "C-H", "radicals_formed": "C#CCC(C)C[C]1CC1 + hydrogen atom, [H]", "enthalpy_of_homolysis_kj_per_mol": 443.7}
{"bond": "C-H", "radicals_formed": "C#CCC(C)CC1[CH]C1 + hydrogen atom, [H]", "enthalpy_of_homolysis_kj_per_mol": 454.6}
{"bond": "C-C", "radicals_formed": "[C]#C + [CH2]C(C)CC1CC1", "enthalpy_of_homolysis_kj_per_mol": 529.4}
{"bond": "C-H", "radicals_formed": "[C]#CCC(C)CC1CC1 + hydrogen atom, [H]", "enthalpy_of_homolysis_kj_per_mol": 556.4}

## C#CCC(C)CC=C

{"bond": "C-C", "radicals_formed": "C#CC[CH]C + allyl radical, [CH2]C=C", "enthalpy_of_homolysis_kj_per_mol": 314.1}
{"bond": "C-C", "radicals_formed": "C#C[CH2] + C=CC[CH]C", "enthalpy_of_homolysis_kj_per_mol": 328.4}
{"bond": "C-H", "radicals_formed": "C#CCC(C)[CH]C=C + hydrogen atom, [H]", "enthalpy_of_homolysis_kj_per_mol": 361.3}
{"bond": "C-H", "radicals_formed": "C#C[CH]C(C)CC=C + hydrogen atom, [H]", "enthalpy_of_homolysis_kj_per_mol": 375.6}
{"bond": "C-C", "radicals_formed": "C#CC[CH]CC=C + methyl radical, [CH3]", "enthalpy_of_homolysis_kj_per_mol": 379.2}
{"bond": "C-H", "radicals_formed": "C#CC[C](C)CC=C + hydrogen atom, [H]", "enthalpy_of_homolysis_kj_per_mol": 411.7}
{"bond": "C-C", "radicals_formed": "C#CCC([CH2])C + vinyl radical, [CH]=C", "enthalpy_of_homolysis_kj_per_mol": 422.9}
{"bond": "C-H", "radicals_formed": "C#CCC([CH2])CC=C + hydrogen atom, [H]", "enthalpy_of_homolysis_kj_per_mol": 427.0}
{"bond": "C-H", "radicals_formed": "C#CCC(C)C[C]=C + hydrogen atom, [H]", "enthalpy_of_homolysis_kj_per_mol": 450.1}
{"bond": "C-H", "radicals_formed": "[CH]=CCC(C)CC#C + hydrogen atom, [H]", "enthalpy_of_homolysis_kj_per_mol": 466.2}
{"bond": "C-C", "radicals_formed": "[C]#C + [CH2]C(C)CC=C", "enthalpy_of_homolysis_kj_per_mol": 527.7}
{"bond": "C-H", "radicals_formed": "[C]#CCC(C)CC=C + hydrogen atom, [H]", "enthalpy_of_homolysis_kj_per_mol": 556.5}